**Computed reaction enthalpies from bond strengths (gas phase, 298.15 K, bond dissociation enthalpies in kcal/mol, ±0.5 kcal/mol)**

NC(Br)Sc1nnns1 + F → NC(F)Br + Sc1nnns1
Broken: C-S in NC(Br)Sc1nnns1 68.7, F-H in F 136.3
Formed: C-F in NC(F)Br 111.8, S-H in Sc1nnns1 86.2
ΔH = 205.0 - 198.0 = 7.0 kcal/mol

C#CN1CCC(C(=O)OC)CC1 + [H][H] → CO + C#CN1CCC(C=O)CC1
Broken: O-C in C#CN1CCC(C(=O)OC)CC1 99.9, H-H in [H][H] 104.1
Formed: O-H in CO 104.7, C-H in C#CN1CCC(C=O)CC1 89.4
ΔH = 204.0 - 194.1 = 9.9 kcal/mol